# Conformers of N#CCCC[C@H](Cl)Cc1ccccc1 (computed, gas phase, atoms numbered as in the SMILES, hydrogens last, from a machine-learned potential, ±0.1 kcal/mol)

conformer: shape | energy above the lowest (kcal/mol)
- 1: C2-C3-C4-C5 -53°; C3-C4-C5-C6 -53°; C4-C5-C6-Cl7 -56°; C5-C6-C8-C9 -63°; C6-C8-C9-C10 -72° | 0.00
- 2: C2-C3-C4-C5 61°; C3-C4-C5-C6 -179°; C4-C5-C6-Cl7 -63°; C5-C6-C8-C9 -65°; C6-C8-C9-C10 103° | 0.22
- 3: C2-C3-C4-C5 -53°; C3-C4-C5-C6 -53°; C4-C5-C6-Cl7 -57°; C5-C6-C8-C9 53°; C6-C8-C9-C10 -94° | 0.50
- 4: C2-C3-C4-C5 61°; C3-C4-C5-C6 -179°; C4-C5-C6-Cl7 -64°; C5-C6-C8-C9 54°; C6-C8-C9-C10 -93° | 0.64
- 5: C2-C3-C4-C5 61°; C3-C4-C5-C6 -176°; C4-C5-C6-Cl7 -62°; C5-C6-C8-C9 -172°; C6-C8-C9-C10 -100° | 0.68